Calculated tautomers (isolated molecules, 298.15 K, ±1.7 kJ/mol)

| tautomer A | tautomer B | ΔH (A to B) (kJ/mol) | ΔG (A to B) (kJ/mol) | B at equilibrium (%) |
| --- | --- | --- | --- | --- |
| C#CCCC(=O)CCN | C#CCCC(O)=CCN | 30.5 | 34.4 | <1 |
| C#CCCC(=O)CCN | C#CCC=C(O)CCN | 36.6 | 40.3 | <1 |
| C#CCCC(=O)CCO | C#CCCC(O)=CCO | 43.7 | 45.2 | <1 |
| C#CCCC(=O)CCO | C#CCC=C(O)CCO | 47.4 | 49.0 | <1 |
| C#CCCC(=O)CCc1ccccc1 | C#CCCC(O)=CCc1ccccc1 | 46.1 | 45.9 | <1 |
| C#CCCC(=O)CCc1ccccc1 | C#CCC=C(O)CCc1ccccc1 | 43.3 | 45.4 | <1 |